Distorted molecules, computed positions (Å) and forces (eV/Å, ±0.009). Atoms in the order of the SMILES, hydrogens last

# C=C(CO/C=C\C(F)F)c1ccco1

Energy above the relaxed shape: 2.30 eV

{"atoms": ["C", "C", "C", "O", "C", "C", "C", "F", "F", "C", "C", "C", "C", "O", "H", "H", "H", "H", "H", "H", "H", "H", "H", "H"],
 "positions": [[-1.54, 1.95, 1.23], [-0.98, 1.32, 0.18], [-1.78, 0.36, -0.65], [-1.22, -0.96, -0.65], [-1.3, -1.58, 0.56], [-0.5, -2.6, 0.88], [0.58, -3.09, -0.01], [1.74, -3.2, 0.69], [0.29, -4.34, -0.47], [0.4, 1.51, -0.21], [1.15, 0.98, -1.21], [2.45, 1.56, -1.1], [2.39, 2.4, -0.04], [0.78, 2.38, 0.69], [-2.57, 1.77, 1.48], [-0.98, 2.65, 1.82], [-1.78, 0.65, -1.7], [-2.81, 0.33, -0.29], [-2.06, -1.22, 1.23], [-0.64, -3.11, 1.82], [0.76, -2.45, -0.86], [0.82, 0.25, -1.93], [3.31, 1.38, -1.72], [3.11, 3.05, 0.43]],
 "forces": [[-0.2, -0.03, 0.04], [-1.5, -1.53, -1.19], [-0.31, 0.07, 0.19], [0.04, -0.05, 0.04], [-0.01, 0.03, -0.03], [0.02, -0.01, -0.01], [-0.05, 0.01, 0.0], [0.03, -0.01, 0.01], [0.01, 0.01, 0.0], [-3.67, -1.04, 0.46], [-0.39, 0.17, 0.37], [-1.05, 0.93, 1.65], [-0.83, 0.57, 1.1], [8.49, 0.8, -2.96], [-0.02, -0.05, -0.05], [-0.21, -0.06, 0.02], [0.0, 0.01, -0.03], [-0.06, -0.07, -0.06], [0.01, 0.0, -0.01], [0.0, 0.0, 0.0], [-0.01, -0.01, 0.0], [-0.09, 0.01, 0.07], [0.11, 0.11, 0.08], [-0.31, 0.14, 0.32]]}

# CP(C)[C@H]1C(=O)N[C@H]1c1ccc(C#N)cc1

Energy above the relaxed shape: 2.87 eV

{"atoms": ["C", "P", "C", "C", "C", "O", "N", "C", "C", "C", "C", "C", "C", "N", "C", "C", "H", "H", "H", "H", "H", "H", "H", "H", "H", "H", "H", "H", "H"],
 "positions": [[-1.39, 1.38, 0.98], [-2.01, -0.04, -0.01], [-3.59, 0.69, -0.6], [-1.07, 0.17, -1.58], [-0.68, 1.58, -2.04], [-1.27, 2.59, -2.34], [0.66, 1.28, -1.96], [0.47, -0.13, -1.64], [1.14, -0.62, -0.39], [0.92, -1.93, 0.03], [1.52, -2.42, 1.18], [2.36, -1.59, 1.93], [2.98, -2.09, 3.12], [3.49, -2.49, 4.08], [2.59, -0.28, 1.52], [1.93, -0.1, 0.46], [-1.4, 2.32, 0.41], [-2.04, 1.49, 1.85], [-0.38, 1.18, 1.34], [-4.26, 0.81, 0.25], [-3.44, 1.67, -1.07], [-4.06, 0.02, -1.31], [-1.63, -0.35, -2.36], [1.44, 1.76, -2.39], [0.71, -0.8, -2.47], [0.27, -2.57, -0.55], [1.34, -3.43, 1.5], [3.23, 0.36, 2.1], [2.14, 1.23, 0.06]],
 "forces": [[-0.02, -0.02, -0.01], [0.0, 0.0, 0.03], [-0.01, 0.0, -0.03], [0.01, -0.03, 0.07], [0.04, 0.04, 0.01], [0.0, -0.05, 0.0], [-0.03, -0.09, -0.03], [0.24, 0.57, 0.07], [-3.92, -5.24, -2.77], [-0.95, -1.23, -0.65], [0.02, -0.12, 0.09], [0.51, -0.97, 1.28], [-0.06, -0.24, 0.07], [0.04, 0.03, 0.03], [2.61, -3.67, 5.84], [2.16, 14.25, -4.74], [0.01, 0.0, 0.0], [0.01, -0.01, -0.01], [0.04, 0.01, -0.01], [0.0, 0.0, 0.0], [0.0, 0.0, 0.0], [0.0, 0.01, 0.01], [0.01, -0.01, 0.0], [0.03, 0.02, 0.04], [0.05, -0.03, 0.11], [-0.03, -0.19, 0.07], [0.0, 0.02, -0.01], [-0.21, 0.26, -0.45], [-0.55, -3.33, 0.96]]}

# O=C(CC(F)F)O/N=C/CCO

Energy above the relaxed shape: 1.00 eV

{"atoms": ["O", "C", "C", "C", "F", "F", "O", "N", "C", "C", "C", "O", "H", "H", "H", "H", "H", "H", "H", "H", "H"],
 "positions": [[0.87, -1.51, 0.86], [-0.1, -1.54, 0.17], [-0.87, -2.78, -0.2], [0.06, -3.96, -0.36], [-0.68, -5.08, -0.53], [0.8, -3.79, -1.49], [-0.71, -0.45, -0.38], [-0.03, 0.75, -0.05], [-0.76, 1.74, -0.38], [-0.26, 3.13, -0.14], [1.16, 3.18, 0.41], [1.29, 2.58, 1.68], [-1.44, -2.64, -1.11], [-1.77, -3.06, 0.86], [0.73, -4.1, 0.47], [-1.74, 1.59, -0.82], [-0.32, 3.69, -1.07], [-0.94, 3.61, 0.56], [1.45, 4.22, 0.53], [1.85, 2.72, -0.31], [1.2, 1.63, 1.55]],
 "forces": [[0.06, -0.02, -0.03], [-0.25, -0.04, 0.24], [-2.29, -0.66, 2.73], [-0.22, -0.2, 0.3], [0.06, 0.0, -0.03], [-0.07, 0.08, 0.01], [-0.01, -0.03, -0.01], [-0.01, 0.01, -0.01], [0.0, -0.03, -0.02], [0.01, -0.01, 0.02], [0.02, 0.04, -0.02], [-0.01, -0.02, 0.01], [-0.2, -0.04, 0.19], [2.88, 0.9, -3.38], [0.02, 0.01, 0.0], [0.01, 0.0, 0.01], [0.0, 0.0, 0.0], [0.0, 0.01, 0.0], [-0.01, -0.04, -0.01], [-0.01, 0.0, 0.0], [0.0, 0.01, 0.0]]}

# FC(F)c1cc(-c2ccncc2)no1

Energy above the relaxed shape: 0.40 eV

{"atoms": ["F", "C", "F", "C", "C", "C", "C", "C", "C", "N", "C", "C", "N", "O", "H", "H", "H", "H", "H", "H"],
 "positions": [[-2.36, 3.23, -2.33], [-2.57, 2.78, -1.07], [-3.68, 2.02, -1.09], [-1.42, 1.95, -0.62], [-1.26, 0.62, -0.45], [0.09, 0.51, -0.01], [0.84, -0.71, 0.34], [0.31, -1.97, 0.09], [1.05, -3.09, 0.44], [2.38, -3.03, 1.07], [2.75, -1.81, 1.25], [2.09, -0.63, 0.94], [0.66, 1.68, 0.08], [-0.3, 2.61, -0.31], [-2.74, 3.64, -0.43], [-1.99, -0.15, -0.61], [-0.66, -2.09, -0.38], [0.66, -4.08, 0.26], [3.73, -1.78, 1.72], [2.54, 0.32, 1.16]],
 "forces": [[0.0, 0.0, 0.02], [-0.01, -0.01, -0.04], [0.0, 0.0, 0.01], [0.02, 0.04, 0.0], [0.02, 0.01, 0.01], [-0.01, -0.01, -0.01], [0.67, 0.54, 0.31], [0.48, -1.03, 0.23], [2.25, 0.26, 1.07], [-4.83, -1.86, -2.29], [1.95, 1.23, 0.93], [-0.91, 0.41, -0.43], [0.0, 0.01, 0.0], [-0.03, -0.02, -0.01], [0.0, 0.01, 0.01], [-0.02, -0.02, -0.01], [0.01, -0.06, 0.01], [0.2, 0.01, 0.09], [0.17, 0.52, 0.08], [0.02, -0.03, 0.01]]}

# CCCC(=O)N=[N+]=[N-]

Energy above the relaxed shape: 3.21 eV

{"atoms": ["C", "C", "C", "C", "O", "N", "N", "N", "H", "H", "H", "H", "H", "H", "H"],
 "positions": [[1.8, -0.1, 0.42], [1.03, 1.03, 0.51], [-0.3, 0.87, -0.54], [-1.04, -0.38, 0.0], [-1.11, -1.01, 0.95], [-2.0, -0.62, -1.25], [-2.67, -1.57, -0.96], [-3.46, -2.44, -0.84], [2.78, 0.12, 1.18], [2.38, -0.13, -0.64], [1.37, -1.1, 0.64], [0.53, 0.87, 1.61], [1.29, 1.98, 0.47], [0.11, 0.64, -1.39], [-0.99, 1.73, -0.34]],
 "forces": [[8.27, -2.81, -1.07], [-9.31, -1.72, 2.42], [0.25, 0.75, 9.18], [-1.03, 3.53, -6.25], [0.22, -1.85, 3.33], [2.21, 1.05, 1.38], [-5.32, -4.91, -0.21], [3.05, 2.84, -0.04], [-2.38, -1.18, -1.83], [-1.26, -0.36, 2.05], [0.28, 1.11, -0.15], [0.73, 0.99, -2.25], [2.27, 3.95, -0.44], [1.37, -0.6, -5.09], [0.63, -0.79, -1.04]]}

# COC(CC(C)=O)(OC)c1ccccc1

Energy above the relaxed shape: 4.73 eV

{"atoms": ["C", "O", "C", "C", "C", "C", "O", "O", "C", "C", "C", "C", "C", "C", "C", "H", "H", "H", "H", "H", "H", "H", "H", "H", "H", "H", "H", "H", "H", "H", "H"],
 "positions": [[-1.87, 2.2, 0.53], [-0.49, 2.13, 0.42], [-0.16, 0.89, -0.34], [1.49, 0.97, -0.31], [2.08, -0.2, -1.06], [2.54, -1.24, -0.15], [2.16, -0.23, -2.32], [-0.64, 0.73, -1.6], [-0.3, 1.99, -2.39], [-0.56, -0.35, 0.41], [-0.94, -1.48, -0.25], [-1.19, -2.86, 0.33], [-1.13, -2.78, 1.83], [-0.7, -1.51, 2.56], [-0.36, -0.43, 1.8], [-1.96, 3.1, 1.15], [-2.25, 2.33, -0.51], [-2.37, 1.43, 1.03], [1.89, 0.99, 0.79], [1.74, 1.87, -0.82], [1.89, -1.76, 0.57], [3.48, -0.92, 0.24], [3.02, -2.19, -0.9], [0.65, 1.74, -2.88], [-1.06, 1.9, -3.27], [-0.4, 2.84, -1.81], [-0.95, -1.5, -1.34], [-1.52, -3.52, -0.11], [-1.24, -3.72, 2.32], [-0.63, -1.61, 3.58], [-0.01, 0.41, 2.32]],
 "forces": [[-0.28, 3.27, -1.21], [1.35, -2.93, -1.43], [2.79, -0.29, 2.04], [-1.12, -0.19, 1.14], [-0.98, 0.65, -2.25], [2.83, -4.96, -2.97], [-0.09, 0.11, 3.11], [0.21, 3.43, -0.67], [-1.69, -4.69, -3.53], [0.22, -0.54, 1.09], [-0.6, -4.21, -1.16], [6.54, 17.8, 12.69], [1.01, 1.61, -3.12], [-1.21, -4.12, -4.44], [-0.63, 0.24, 0.2], [-0.74, -0.07, -0.48], [-0.46, 0.06, 1.0], [-0.53, -1.81, 0.76], [-0.98, 0.01, -2.02], [0.31, 0.87, -0.19], [-0.12, 0.81, -0.07], [0.15, 0.37, 0.88], [-1.62, 2.48, 1.94], [0.02, 0.69, 0.64], [1.13, 0.65, 1.76], [0.03, 1.61, 1.04], [-0.2, 0.44, 0.21], [-5.74, -12.46, -8.29], [-0.28, -0.18, 0.78], [0.31, 0.25, 2.17], [0.37, 1.07, 0.36]]}

# CC(=O)O/C=C/OCc1cccs1

Energy above the relaxed shape: 2.01 eV

{"atoms": ["C", "C", "O", "O", "C", "C", "O", "C", "C", "C", "C", "C", "S", "H", "H", "H", "H", "H", "H", "H", "H", "H", "H"],
 "positions": [[-0.24, 3.72, -2.16], [-0.51, 2.44, -1.4], [-1.14, 1.41, -1.92], [0.11, 2.32, -0.31], [-0.23, 1.16, 0.54], [0.43, 1.05, 1.75], [0.38, -0.01, 2.56], [-0.5, -1.07, 2.14], [0.1, -1.96, 1.13], [-0.54, -2.39, 0.03], [0.26, -3.22, -0.78], [1.57, -3.42, -0.27], [1.65, -2.45, 1.2], [0.79, 3.96, -1.94], [-0.75, 4.45, -1.65], [-0.43, 3.64, -3.17], [-0.77, 0.35, -0.06], [1.01, 1.84, 2.05], [-0.64, -1.64, 3.19], [-1.53, -0.67, 1.8], [-1.59, -2.14, -0.32], [-0.01, -3.66, -1.81], [2.37, -3.88, -0.66]],
 "forces": [[1.86, -1.95, 2.38], [-2.88, -4.98, -5.57], [1.72, 4.35, 1.78], [0.72, -0.67, 4.58], [0.73, -0.95, -0.97], [-2.44, -1.02, -3.5], [-0.49, -0.06, -0.02], [-1.31, -0.5, 3.15], [-1.88, 1.42, 0.31], [-2.58, -0.5, -2.51], [1.98, -1.64, -1.78], [-4.82, 3.08, 1.78], [3.02, -1.6, -0.21], [0.26, -0.02, -0.36], [-1.67, 2.1, 0.72], [-0.62, -0.14, -1.9], [0.91, 1.68, 1.25], [1.56, 1.72, 1.1], [0.02, 1.13, -2.45], [1.69, -0.58, 0.51], [1.55, -0.18, 0.95], [0.13, 0.82, 1.95], [2.54, -1.51, -1.19]]}